Proton affinities (calculated, isolated molecules, 298.15 K, from a machine-learned potential, ±2 kJ/mol)

CC(=O)OCN(C)C(=O)CS

ion formed,atom,proton affinity (kJ/mol)
CC(=O)OCN(C)C(=[OH+])CS,O,920

CC(=O)CNC(=O)OCC#N

ion formed,atom,proton affinity (kJ/mol)
CC(=O)CNC(=[OH+])OCC#N,O,847
CC(=O)CNC(=O)OCC#[NH+],N,776

OCC=CCC1CC1

ion formed,atom,proton affinity (kJ/mol)
[OH2+]CC=CCC1CC1,O,821

CNCC(=O)O

ion formed,atom,proton affinity (kJ/mol)
C[NH2+]CC(=O)O,N,920